**Geometry, computed (isolated molecules, Å, at the energy minimum)**

CC(C)[C@@H]1CC[C@@]1(Cl)C(=O)Nc1c[nH]nc1O, C11H16ClN3O2:

33
CC(C)[C@@H]1CC[C@@]1(Cl)C(=O)Nc1c[nH]nc1O
H -0.213 -1.788 -3.326
C 1.071 0.779 0.203
C -0.991 -1.056 -3.426
H -1.524 0.027 1.204
H 3.413 -0.150 2.023
C -2.403 0.630 -3.303
H 2.549 1.364 2.374
C 2.612 0.510 1.700
C -1.166 -0.600 2.021
H -1.075 -1.622 1.646
H 0.759 -2.007 3.416
H 3.048 0.197 -0.427
C 0.173 -0.109 2.558
H -3.768 1.913 -3.455
H 1.346 -1.133 1.079
Cl 0.280 2.346 0.582
H -1.925 -0.594 2.803
N -0.594 0.654 -1.611
O 0.985 -0.952 -1.401
C -1.252 0.088 -2.702
H 2.976 1.939 -0.030
N -1.958 -1.121 -4.370
N -2.837 -0.095 -4.312
H -0.955 1.520 -1.245
H 0.055 0.920 2.908
C 1.222 -0.119 1.467
C 2.606 0.949 0.222
C 0.480 0.093 -1.017
O -3.002 1.768 -2.892
H -2.080 -1.825 -5.070
C 0.644 -0.966 3.727
H 1.603 -0.622 4.114
H -0.079 -0.938 4.542

Rotational constants (GHz): 0.788, 0.229, 0.226

OC[C@@H](CCl)Oc1ccccc1, C9H11ClO2:

23
OC[C@@H](CCl)Oc1ccccc1
O -1.199 1.247 3.075
C -1.582 1.621 0.173
H 2.553 -0.365 0.967
H -1.666 -0.738 2.694
C -1.829 0.261 2.283
C 0.747 -0.362 -0.172
C 0.154 -0.605 -1.407
C 2.306 -1.256 -2.303
H 2.908 -1.603 -3.130
H 3.948 -1.159 -0.919
H -0.987 1.726 -0.728
H -2.895 0.477 2.296
Cl -3.295 1.740 -0.305
H -0.903 -0.453 -1.567
O 0.075 0.062 0.942
H -1.370 2.436 0.858
C 2.117 -0.560 -0.002
C -1.328 0.284 0.852
H -1.808 -0.523 0.295
H 0.478 -1.240 -3.422
H -0.255 1.069 3.047
C 0.944 -1.053 -2.465
C 2.888 -1.005 -1.062

Rotational constants (GHz): 1.390, 0.458, 0.363